## Vibrations of O=C[C@@H]1C[C@H](CCSc2cccc(O)c2)CS[C@H]1OC(F)(F)F, C15H17F3O3S2, calculated (isolated molecules, harmonic)

Vibrational wavenumbers, cm⁻¹: 19, 25, 30, 40, 42, 53, 67, 71, 91, 133, 167, 178, 195, 209, 227, 241, 244, 264, 282, 316, 332, 350, 356, 380, 412, 414, 438, 445, 460, 472, 489, 507, 535, 596, 628, 639, 673, 678, 692, 698, 701, 766, 786, 793, 804, 836, 877, 884, 886, 897, 905, 912, 944, 972, 982, 1013, 1024, 1029, 1077, 1089, 1095, 1111, 1114, 1121, 1148, 1165, 1178, 1186, 1200, 1201, 1227, 1242, 1267, 1274, 1283, 1290, 1298, 1312, 1322, 1326, 1334, 1338, 1348, 1387, 1395, 1399, 1406, 1421, 1467, 1470, 1478, 1492, 1493, 1510, 1631, 1648, 1772, 2976, 3007, 3023, 3025, 3030, 3055, 3059, 3061, 3070, 3090, 3111, 3116, 3174, 3189, 3202, 3205, 3841
Zero-point energy: 191.3 kcal/mol
Entropy at 298.15 K (vibrations below 60 cm^-1 counted as 60): 659.6 J/(mol K)
Rotational constants (GHz): 0.341, 0.139, 0.113